# Proton affinities, calculated (gas phase, 298.15 K, ±2 kJ/mol)

## C=CC(CC(=O)O)OC=CC(=O)O

{"ion_formed": "C=CC(CC(=O)O)OC=CC(O)=[OH+]", "atom": "O", "proton_affinity_kj_per_mol": 877}

## NC(=O)CCC(CO)C(N)=O

{"ion_formed": "NC(=O)CCC(CO)C(N)=[OH+]", "atom": "O", "proton_affinity_kj_per_mol": 958}
{"ion_formed": "NC(=O)C(CO)CCC(N)=[OH+]", "atom": "O", "proton_affinity_kj_per_mol": 953}

## C=C(COC=CCF)OC

{"ion_formed": "C=C(COC=CCF)[OH+]C", "atom": "O", "proton_affinity_kj_per_mol": 829}
{"ion_formed": "C=C(C[OH+]C=CCF)OC", "atom": "O", "proton_affinity_kj_per_mol": 805}